## Computed electron affinities of radicals (isolated molecules, 298.15 K, from a machine-learned potential, ±2 kJ/mol)

radical: anion | electron affinity (kJ/mol)
O=C([CH]Cc1ccccc1)OCF: O=C([CH-]Cc1ccccc1)OCF | 214
[C]#CCC=CF: [C-]#CCC=CF | 303
[C]#CC1CN1[Si](C)(C)C: [C-]#CC1CN1[Si](C)(C)C | 311